Bond dissociation enthalpy by substituent, computed (gas phase, 298.15 K, machine-learned potential, ±2 kJ/mol)

substituent: molecule, product, bond dissociation enthalpy (kJ/mol)
H: OCCOc1ccccc1, [O]CCO + [c]1ccccc1, 427
ethyl: CCc1cccc(OCCO)c1, CCc1c[c]ccc1 + [O]CCO, 427
isopropyl: CC(C)c1cccc(OCCO)c1, CC(C)c1c[c]ccc1 + [O]CCO, 427
mercapto: OCCOc1cccc(S)c1, [O]CCO + Sc1c[c]ccc1, 427
dimethylamino: CN(C)c1cccc(OCCO)c1, CN(C)c1c[c]ccc1 + [O]CCO, 427
methylthio: CSc1cccc(OCCO)c1, CSc1c[c]ccc1 + [O]CCO, 428
amino: Nc1cccc(OCCO)c1, Nc1c[c]ccc1 + [O]CCO, 428
methoxy: COc1cccc(OCCO)c1, COc1c[c]ccc1 + [O]CCO, 428
hydroxymethyl: OCCOc1cccc(CO)c1, [O]CCO + OCc1c[c]ccc1, 428
hydroxy: OCCOc1cccc(O)c1, [O]CCO + Oc1c[c]ccc1, 429
aminomethyl: NCc1cccc(OCCO)c1, NCc1c[c]ccc1 + [O]CCO, 429
methylsulfonyl: CS(=O)(=O)c1cccc(OCCO)c1, CS(=O)(=O)c1c[c]ccc1 + [O]CCO, 430

methylthio: CSCC#CCBr, CSCC#C[CH]Br + [H], 368
amino: NCC#CCBr, NCC#C[CH]Br + [H], 368
tert-butyl: CC(C)(C)CC#CCBr, CC(C)(C)CC#C[CH]Br + [H], 368
methyl: CCC#CCBr, CCC#C[CH]Br + [H], 368
ethyl: CCCC#CCBr, CCCC#C[CH]Br + [H], 368
hydroxy: OCC#CCBr, OCC#C[CH]Br + [H], 369
nitro: O=[N+]([O-])CC#CCBr, O=[N+]([O-])CC#C[CH]Br + [H], 369
acetyl: CC(=O)CC#CCBr, CC(=O)CC#C[CH]Br + [H], 370
methylsulfonyl: CS(=O)(=O)CC#CCBr, CS(=O)(=O)CC#C[CH]Br + [H], 370
ethynyl: C#CCC#CCBr, C#CCC#C[CH]Br + [H], 370
acetamido: CC(=O)NCC#CCBr, CC(=O)NCC#C[CH]Br + [H], 370
chloro: ClCC#CCBr, ClCC#C[CH]Br + [H], 370

dimethylamino: COc1ccc(C(N)(O)CN(C)C)cc1, COc1ccc([C](O)CN(C)C)cc1 + [NH2], 318
silyl: COc1ccc(C(N)(O)C[SiH3])cc1, COc1ccc([C](O)C[SiH3])cc1 + [NH2], 322
chloromethyl: COc1ccc(C(N)(O)CCCl)cc1, COc1ccc([C](O)CCCl)cc1 + [NH2], 327
H: COc1ccc(C(C)(N)O)cc1, COc1ccc([C](C)O)cc1 + [NH2], 327
cyclobutyl: COc1ccc(C(N)(O)CC2CCC2)cc1, COc1ccc([C](O)CC2CCC2)cc1 + [NH2], 328
carbamoyl: COc1ccc(C(N)(O)CC(N)=O)cc1, COc1ccc([C](O)CC(N)=O)cc1 + [NH2], 328